# Bonds broken and formed (computed, gas phase, 298.15 K, bond dissociation enthalpies in kJ/mol, from a machine-learned potential, ±1.9 kJ/mol)

COCC=NCCl + hydrogen sulfide, S → SC=NCCl + dimethyl ether, COC: ΔH 13.7 kJ/mol
  broken: C-C in COCC=NCCl 363.0, S-H in hydrogen sulfide, S 380.5
  formed: C-S in SC=NCCl 327.8, C-H in dimethyl ether, COC 402.0